**Tautomeric equilibria, computed (gas phase, 298.15 K, from a machine-learned potential, ±0.02 eV)**

tautomer A                         tautomer B                         ΔH (A to B) (eV)  ΔG (A to B) (eV)
O=c1[nH]cccc1F                     Oc1ncccc1F                         -0.009            -0.004
CS(=O)(=O)C1C(O)=NC(=O)C1c1ccccc1  CS(=O)(=O)C1C(=O)NC(=O)C1c1ccccc1  -0.766            -0.776
CS(=O)(=O)C1C(=O)NC(O)=C1c1ccccc1  CS(=O)(=O)C1C(=O)NC(=O)C1c1ccccc1  -0.811            -0.792
CS(=O)(=O)C1=C(O)N=C(O)C1c1ccccc1  CS(=O)(=O)C1C(=O)NC(=O)C1c1ccccc1  -1.035            -1.051
CS(=O)(=O)C1C(O)=NC(O)=C1c1ccccc1  CS(=O)(=O)C1C(=O)NC(=O)C1c1ccccc1  -1.144            -1.160
[N-]=[N+]=CC(O)=CC(F)F             [N-]=[N+]=CC(=O)CC(F)F             -0.652            -0.662
C=C(O)NCc1onnc1C(C)C               CC(=O)NCc1onnc1C(C)C               -1.158            -1.183
CC(O)=NCc1onnc1C(C)C               CC(=O)NCc1onnc1C(C)C               -0.635            -0.643
COC(=O)C=C(O)NCSC                  COC(=O)CC(=O)NCSC                  -0.357            -0.395
COC(=O)CC(O)=NCSC                  COC(=O)CC(=O)NCSC                  -0.613            -0.626
COC(O)=CC(O)=NCSC                  COC(=O)CC(=O)NCSC                  -1.133            -1.186
COC(O)=CC(=O)NCSC                  COC(=O)CC(=O)NCSC                  -0.436            -0.467
COOCC(O)=NCN=C(C)O                 COOCC(=O)NCNC(C)=O                 -1.183            -1.239
C=C(O)NCNC(O)=COOC                 COOCC(=O)NCNC(C)=O                 -2.148            -2.212
COOCC(O)=NCNC(C)=O                 COOCC(=O)NCNC(C)=O                 -0.702            -0.727
C=C(O)NCN=C(O)COOC                 COOCC(=O)NCNC(C)=O                 -1.841            -1.913